Reaction thermochemistry (calculated, gas phase, 298.15 K, machine-learned potential, ±0.8 kcal/mol)

{"reaction": "C=CCCSC(=O)CCOC + water (O) = COCCC(=O)SCCC(C)O", "reaction_enthalpy_kcal_per_mol": -11.3, "gibbs_energy_of_reaction_kcal_per_mol": 0.9}
{"reaction": "C=CCCSC(=O)CCOC + methane (C) = propene (C=CC) + CCSC(=O)CCOC", "reaction_enthalpy_kcal_per_mol": 2.5, "gibbs_energy_of_reaction_kcal_per_mol": 0.4}
{"reaction": "C=CCCSC(=O)Cc1ccc(OC)cc1 + chlorine (ClCl) = C=CCCSC(=O)Cc1ccc(OCCl)cc1 + hydrogen chloride (Cl)", "reaction_enthalpy_kcal_per_mol": -28.9, "gibbs_energy_of_reaction_kcal_per_mol": -28.4}
{"reaction": "C=CCCSC(=O)Cc1ccc(OC)cc1 + hydrogen ([H][H]) = CCCCSC(=O)Cc1ccc(OC)cc1", "reaction_enthalpy_kcal_per_mol": -29.6, "gibbs_energy_of_reaction_kcal_per_mol": -21.1}